**Conformers of CO/C=C(/C)CCO, computed (isolated molecules, atoms numbered as in the SMILES, hydrogens last, ±0.1 kcal/mol)**

conformer	shape	energy above the lowest (kcal/mol)
1	C1-O2-C3-C4 160°; C3-C4-C6-C7 84°; C4-C6-C7-O8 -74°; C6-C7-O8-H20 26°	0.00
2	C1-O2-C3-C4 -160°; C3-C4-C6-C7 3°; C4-C6-C7-O8 -70°; C6-C7-O8-H20 74°	0.40
3	C1-O2-C3-C4 161°; C3-C4-C6-C7 76°; C4-C6-C7-O8 56°; C6-C7-O8-H20 -68°	0.99
4	C1-O2-C3-C4 160°; C3-C4-C6-C7 90°; C4-C6-C7-O8 175°; C6-C7-O8-H20 63°	1.15
5	C1-O2-C3-C4 158°; C3-C4-C6-C7 89°; C4-C6-C7-O8 175°; C6-C7-O8-H20 177°	1.53